Isomers (calculated, gas phase, 298.15 K):

**C12H16O (±0.2 kcal/mol)**

isomer,enthalpy above the lowest of these (kcal/mol)
OC[C@H]1CCC[C@@H]1c1ccccc1,0.0
OC[C@H]1CCC[C@H]1c1ccccc1,1.1

**C12H16OS2 (±0.7 kcal/mol)**

isomer,enthalpy above the lowest of these (kcal/mol)
CC(=O)CCSSCc1ccc(C)cc1,0.0
CC(=O)CCSSCCc1ccccc1,2.3
C=CCCSSCc1ccc(OC)cc1,28.5
c1ccc(OCSSCC2CCC2)cc1,33.2
COc1ccc(CSSCC2CC2)cc1,34.4

**C8H14FNO2 (±0.5 kcal/mol)**

isomer,enthalpy above the lowest of these (kcal/mol)
NC(=O)[C@H]1C[C@H](F)CC[C@@H]1CO,0.0
COC(=O)[C@H]1CC[C@H](F)[C@@H](N)C1,8.1
CC(=O)CCN(C)C(=O)CCF,17.3
CO[C@H]1[C@H](NC(C)=O)C[C@]1(C)F,30.3
CO/C(CCF)=N/CCC(C)=O,34.9
C/C(=C(\F)[C@H]1CCCO1)N(C)O,81.8

**C10H18N2O2 (±0.2 kcal/mol)**

isomer,enthalpy above the lowest of these (kcal/mol)
NC(=O)[C@H]1CCC[C@@H]2OCNCC[C@@H]21,0.0
NC(=O)[C@H]1CCC[C@H]2OCNCC[C@@H]21,0.7
NC(=O)[C@H]1CCC[C@H]2OCNCC[C@H]21,2.9
NC(=O)[C@H]1CCC[C@@H]2OCNCC[C@H]21,3.0

**C11H14FNO3 (±0.3 kcal/mol)**

isomer,enthalpy above the lowest of these (kcal/mol)
CC(=O)N[C@H](O)[C@@H](O)Cc1ccc(F)cc1,0.0
CC(=O)N[C@H](O)[C@H](O)Cc1ccc(F)cc1,0.3

**C8H7ClN2 (±0.5 kcal/mol)**

isomer,enthalpy above the lowest of these (kcal/mol)
Cc1ccc2nc(Cl)[nH]c2c1,0.0
Nc1cc2cccc(Cl)c2[nH]1,1.3
N#Cc1cccc(NCCl)c1,13.4
N#CCNc1cccc(Cl)c1,20.1

**C15H23N5OS (±0.3 kcal/mol)**

isomer,enthalpy above the lowest of these (kcal/mol)
C1CN[C@H]2SCN[C@H]3[C@@H](O[C@H]4Cc5nn[nH]c54)CCC[C@@]23C1,0.0
C1CN[C@H]2SCN[C@H]3[C@H](O[C@@H]4Cc5nn[nH]c54)CCC[C@@]23C1,0.5
C1CN[C@H]2SCN[C@H]3[C@H](O[C@@H]4Cc5nn[nH]c54)CCC[C@]23C1,3.8
C1CN[C@H]2SCN[C@H]3[C@@H](O[C@H]4Cc5nn[nH]c54)CCC[C@]23C1,6.1

**C5H10O2SSi (±0.4 kcal/mol)**

isomer,enthalpy above the lowest of these (kcal/mol)
C[Si](C)(C)C(=O)C(=O)S,0.0
CSC(=O)CCC(=O)[SiH3],28.3
CC#C[SiH2]CS(C)(=O)=O,49.2